**Isomers, computed (isolated molecules, 298.15 K)**

**C16H21BN2O4 (±0.3 kcal/mol)**

isomer                                                      relative enthalpy (kcal/mol)
O=C(O)[C@@H]1CC[C@@H](/N=N\[C@H]2CC[C@@H]2B(O)O)Cc2ccccc21  12.0
O=C(O)[C@@H]1CC[C@H](/N=N/[C@@H]2CC[C@@H]2B(O)O)Cc2ccccc21  1.8
O=C(O)[C@@H]1CC[C@@H](/N=N/[C@@H]2CC[C@H]2B(O)O)Cc2ccccc21  1.1
O=C(O)[C@@H]1CC[C@H](/N=N/[C@@H]2CC[C@H]2B(O)O)Cc2ccccc21   0.0

**C10H12N2O (±0.6 kcal/mol)**

isomer                      relative enthalpy (kcal/mol)
C=CC[C@@H](Cc1ccncc1)N=O    51.9
C=C(C)C[C@@H](N=O)c1ccncc1  50.0
COc1ccc(C2=NNCC2)cc1        13.6
C=CCOC(=N)Cc1ccncc1         7.8
N#Cc1ccc(COCCN)cc1          0.9
C=CCN(C=O)Cc1ccncc1         0.0

**C12H17NO (±0.2 kcal/mol)**

isomer                          relative enthalpy (kcal/mol)
CO[C@@H]1CCC[C@H](c2ccccc2)N1   2.8
CO[C@@H]1CCC[C@@H](c2ccccc2)N1  0.0

**C11H13ClO (±0.6 kcal/mol)**

isomer                            relative enthalpy (kcal/mol)
C=C[C@@H](Cl)C[C@@H](C=C)c1ccco1  45.0
COC/C=C/Cc1ccc(Cl)cc1             30.4
CO[C@@H]1CC[C@H]1c1ccc(Cl)cc1     30.0
Cl[C@@H](CCc1ccccc1)[C@H]1CO1     28.4
ClC/C=C\OCCc1ccccc1               24.9
Cl[C@@H]1CCC[C@@H](c2ccccc2)O1    2.6
O=C(CCCl)CCc1ccccc1               2.0
CC(C)CC(=O)c1cccc(Cl)c1           0.0

**C6H13NO2 (±0.4 kcal/mol)**

isomer                relative enthalpy (kcal/mol)
C=CC[C@@](N)(O)COC    30.2
C=CCC[C@@](N)(O)OC    24.2
C=C[C@@](N)(O)CCCO    23.1
C=CC[C@@](N)(O)CCO    20.7
NC(O)(O)CC1CCC1       16.8
CC(C)C[C@@](N)(O)C=O  9.2
CC(C)[C@@](N)(O)CC=O  7.3
CC(=O)CC[C@@](C)(N)O  0.0

**C13H13NO (±0.2 kcal/mol)**

isomer                      relative enthalpy (kcal/mol)
CC(=O)C/C=C\Cc1ccc(C#N)cc1  0.9
CC(=O)C/C=C/Cc1ccc(C#N)cc1  0.0

**C13H19N3O2S (±0.3 kcal/mol)**

isomer                                   relative enthalpy (kcal/mol)
C=Cc1ncsc1C(=O)N[C@@H]1C[C@@H]1OCN(C)CC  0.4
C=Cc1ncsc1C(=O)N[C@@H]1C[C@H]1OCN(C)CC   0.0

**C6H10N2O (±0.4 kcal/mol)**

isomer                    relative enthalpy (kcal/mol)
CN(C)[C@@H]1C=C1C(N)=O    41.5
CC(=O)N[C@@H]1C=C1CN      30.8
N#CC[C@@H]1N[C@H]1CCO     18.0
N#C[C@@H]1CO[C@@H](CN)C1  0.0